Conformers of CCCN(C=O)CCOC, computed (gas phase, atoms numbered as in the SMILES, hydrogens last, from a machine-learned potential, ±0.004 eV):

conformer: shape | energy above the lowest (eV)
1: C1-C2-C3-N4 -61°; C2-C3-N4-C5 110°; C3-N4-C5-O6 177°; C3-N4-C7-C8 110°; N4-C7-C8-O9 -72° | 0.000
2: C1-C2-C3-N4 179°; C2-C3-N4-C5 109°; C3-N4-C5-O6 177°; C3-N4-C7-C8 111°; N4-C7-C8-O9 -72° | 0.039
3: C1-C2-C3-N4 -60°; C2-C3-N4-C5 -88°; C3-N4-C5-O6 -178°; C3-N4-C7-C8 93°; N4-C7-C8-O9 -66° | 0.042
4: C1-C2-C3-N4 179°; C2-C3-N4-C5 80°; C3-N4-C5-O6 -2°; C3-N4-C7-C8 70°; N4-C7-C8-O9 -74° | 0.045
5: C1-C2-C3-N4 -179°; C2-C3-N4-C5 -91°; C3-N4-C5-O6 1°; C3-N4-C7-C8 82°; N4-C7-C8-O9 69° | 0.055